## Electron affinities of radicals, computed (gas phase, 298.15 K, machine-learned potential, ±0.4 kcal/mol)

radical: anion, electron affinity (kcal/mol)
CCC=N[O]: CCC=N[O-], 33.3